Computed proton affinities (gas phase, 298.15 K, ±2 kJ/mol)

CC(=O)NC1(NC(=O)c2ncnc3ccccc23)CCC1

ion formed: atom, proton affinity (kJ/mol)
CC(=O)NC1(NC(=[OH+])c2ncnc3ccccc23)CCC1: O, 957
CC(=O)NC1(NC(=O)c2[nH+]cnc3ccccc23)CCC1: N, 954
CC(=O)NC1(NC(=O)c2nc[nH+]c3ccccc23)CCC1: N, 928
CC(=[OH+])NC1(NC(=O)c2ncnc3ccccc23)CCC1: O, 918

CCC(Br)C=O

CCC(Br)C=[OH+]: O, 780

CC(=O)OC(=O)CO

CC(=O)OC(=[OH+])CO: O, 826
CC(=[OH+])OC(=O)CO: O, 811

CC(Nc1ccsc1)n1nccc1SC1CCC(N)(CCl)S1

CC(Nc1ccsc1)n1nccc1SC1CCC([NH3+])(CCl)S1: N, 960
CC(Nc1ccsc1)n1[nH+]ccc1SC1CCC(N)(CCl)S1: N, 951
CC([NH2+]c1ccsc1)n1nccc1SC1CCC(N)(CCl)S1: N, 926

CS(=O)(=O)c1ccc2ccc(O)cc2n1

CS(=O)(=O)c1ccc2ccc(O)cc2[nH+]1: N, 931
CS(=O)(=[OH+])c1ccc2ccc(O)cc2n1: O, 861
CS(=O)(=O)c1ccc2ccc([OH2+])cc2n1: O, 716

CC(C)(C)COC(=O)CC(F)(F)F

CC(C)(C)COC(=[OH+])CC(F)(F)F: O, 816
CC(C)(C)C[OH+]C(=O)CC(F)(F)F: O, 749